Calculated electron affinities of radicals (gas phase, 298.15 K, from a machine-learned potential, ±0.02 eV)

| radical | anion | electron affinity (eV) |
| --- | --- | --- |
| C[C](C#N)CCC(C)C | C[C-](C#N)CCC(C)C | 1.250 |
| CC(C)CCC(C)C[O] | CC(C)CCC(C)C[O-] | 1.938 |
| CC(=C=O)CC[O] | CC(=C=O)CC[O-] | 2.144 |
| N#CCC=CC(=O)[CH]S | N#CCC=CC(=O)[CH-]S | 2.168 |
| N#CCC=CC(=O)C[S] | N#CCC=CC(=O)C[S-] | 2.842 |
| N#C[CH]C=CC(=O)CS | N#C[CH-]C=CC(=O)CS | 2.956 |